Bond dissociation enthalpies, computed (isolated molecules, 298.15 K, from a machine-learned potential, ±0.4 kcal/mol)

**CSC=CC=O**

| bond | radicals formed | bond dissociation enthalpy (kcal/mol) |
| --- | --- | --- |
| C-S | methyl radical ([CH3]) + O=CC=C[S] | 70.8 |
| C-S | C[S] + [CH]=CC=O | 87.6 |
| C-C | [CH]=CSC + formyl radical ([CH]=O) | 99.1 |
| C-H | [CH2]SC=CC=O + hydrogen atom ([H]) | 94.5 |
| C-H | CS[C]=CC=O + hydrogen atom ([H]) | 105.5 |
| C-H | CSC=[C]C=O + hydrogen atom ([H]) | 109.8 |
| C-H | CSC=C[C]=O + hydrogen atom ([H]) | 90.0 |

**OC(O)CC(F)F**

| bond | radicals formed | bond dissociation enthalpy (kcal/mol) |
| --- | --- | --- |
| C-O | hydroxyl radical ([OH]) + O[CH]CC(F)F | 99.2 |
| C-C | O[CH]O + [CH2]C(F)F | 93.7 |
| C-C | [CH2]C(O)O + F[CH]F | 97.1 |
| C-F | OC(O)C[CH]F + fluorine atom ([F]) | 121.4 |
| O-H | [O]C(O)CC(F)F + hydrogen atom ([H]) | 106.8 |
| C-H | O[C](O)CC(F)F + hydrogen atom ([H]) | 95.2 |
| C-H | OC(O)[CH]C(F)F + hydrogen atom ([H]) | 103.4 |
| C-H | OC(O)C[C](F)F + hydrogen atom ([H]) | 102.8 |